Calculated electron affinities of radicals (isolated molecules, 298.15 K, ±0.02 eV)

radical,anion,electron affinity (eV)
N#C[C](Cc1ccccc1)C1CCC1,N#C[C-](Cc1ccccc1)C1CCC1,1.488
CC(=O)OCNS(=O)(=O)[CH]O,CC(=O)OCNS(=O)(=O)[CH-]O,1.838
[CH2]C(=O)OCC(=N)c1ccco1,[CH2-]C(=O)OCC(=N)c1ccco1,2.120
[CH2]C(=O)C=CC(=O)CC(C)(C)C,[CH2-]C(=O)C=CC(=O)CC(C)(C)C,2.481
[CH2]C(=O)OCNS(=O)(=O)CO,[CH2-]C(=O)OCNS(=O)(=O)CO,2.490
CC(=O)C=CC(=O)[CH]C(C)(C)C,CC(=O)C=CC(=O)[CH-]C(C)(C)C,2.520
[CH2]C(=O)CCC(N)(C#N)C=O,[CH2-]C(=O)CCC(N)(C#N)C=O,2.527
CC(=O)CCC([NH])(C#N)C=O,CC(=O)CCC([NH-])(C#N)C=O,2.629
CC(=O)[CH]CC(N)(C#N)C=O,CC(=O)[CH-]CC(N)(C#N)C=O,2.725
COP(=O)(C=C[O])OC,COP(=O)(C=C[O-])OC,3.032
CC(=O)OCNS(=O)(=O)C[O],CC(=O)OCNS(=O)(=O)C[O-],3.502
O=C([N]CF)OC[N+](=O)[O-],O=C([N-]CF)OC[N+](=O)[O-],3.700
CC(=O)OC[N]S(=O)(=O)CO,CC(=O)OC[N-]S(=O)(=O)CO,3.894